Computed electron affinities of radicals (isolated molecules, 298.15 K, machine-learned potential, ±0.02 eV)

radical: anion; electron affinity (eV)
[NH]CCC=C=O: [NH-]CCC=C=O; 1.177
O=C=C([CH]C(=O)O)CS: O=C=C([CH-]C(=O)O)CS; 1.927
[O]CCC(Br)=C=O: O=C=C(Br)CC[O-]; 2.233
O=C=C(C[S])CC(=O)O: O=C=C(C[S-])CC(=O)O; 3.139
[O]C(=O)CC(=C=O)CS: O=C=C(CS)CC(=O)[O-]; 3.915